# Deprotonation enthalpy by substituent (calculated, isolated molecules, 298.15 K, ±0.5 kcal/mol)

| substituent | molecule | product | deprotonation enthalpy (kcal/mol) |
| --- | --- | --- | --- |
| fluoro | CC(C)c1nc(F)c[nH]1 | CC(C)c1nc(F)c[n-]1 | 343.4 |
| hydroxymethyl | CC(C)c1nc(CO)c[nH]1 | CC(C)c1nc(CO)c[n-]1 | 343.5 |
| methoxy | COc1c[nH]c(C(C)C)n1 | COc1c[n-]c(C(C)C)n1 | 348.4 |
| isopropyl | CC(C)c1c[nH]c(C(C)C)n1 | CC(C)c1c[n-]c(C(C)C)n1 | 348.8 |
| H | CC(C)c1ncc[nH]1 | CC(C)c1ncc[n-]1 | 349.2 |